# Computed conformers (gas phase, atoms numbered as in the SMILES, hydrogens last, ±0.4 kJ/mol)

## O=C(O)[C@@H](NC1CCC1)c1cccs1

conformer,shape,relative energy (kJ/mol)
1,O1-C2-O3-H15 0°; O1-C2-C4-N5 11°; C2-C4-N5-C6 -158°; C4-N5-C6-C7 173°; C2-C4-C10-C11 -86°,0.00
2,O1-C2-O3-H15 179°; O1-C2-C4-N5 -171°; C2-C4-N5-C6 -144°; C4-N5-C6-C7 174°; C2-C4-C10-C11 -28°; hydrogen bond O3-H···N5 1.85 Å,0.66
3,O1-C2-O3-H15 177°; O1-C2-C4-N5 -163°; C2-C4-N5-C6 -156°; C4-N5-C6-C7 176°; C2-C4-C10-C11 138°; hydrogen bond O3-H···N5 1.90 Å,0.78
4,O1-C2-O3-H15 -177°; O1-C2-C4-N5 154°; C2-C4-N5-C6 179°; C4-N5-C6-C7 172°; C2-C4-C10-C11 106°; hydrogen bond O3-H···N5 2.01 Å,1.31
5,O1-C2-O3-H15 -2°; O1-C2-C4-N5 -31°; C2-C4-N5-C6 -64°; C4-N5-C6-C7 -73°; C2-C4-C10-C11 116°,2.49

## C#CCNC(=O)[C@@H](N)C1CC1

conformer,shape,relative energy (kJ/mol)
1,C2-C3-N4-C5 -126°; C3-N4-C5-O6 -4°; N4-C5-C7-N8 -25°; C5-C7-N8-H17 164°; C5-C7-C9-C10 149°,0.00
2,C2-C3-N4-C5 -151°; C3-N4-C5-O6 0°; N4-C5-C7-N8 -24°; C5-C7-N8-H17 165°; C5-C7-C9-C10 150°,0.14
3,C2-C3-N4-C5 110°; C3-N4-C5-O6 7°; N4-C5-C7-N8 -23°; C5-C7-N8-H17 164°; C5-C7-C9-C10 150°,0.46
4,C2-C3-N4-C5 162°; C3-N4-C5-O6 -3°; N4-C5-C7-N8 9°; C5-C7-N8-H17 -159°; C5-C7-C9-C10 -163°,5.95
5,C2-C3-N4-C5 171°; C3-N4-C5-O6 0°; N4-C5-C7-N8 -149°; C5-C7-N8-H17 -159°; C5-C7-C9-C10 85°,6.58

## C[C@@H](NC(F)(F)F)[C@@H](Cl)[C@@H]1OCS[C@@H]1C(F)(F)F

conformer,shape,relative energy (kJ/mol)
1,C1-C2-N3-C4 -151°; C2-N3-C4-F5 -179°; C1-C2-C8-Cl9 -66°; C2-C8-C10-O11 -180°; S13-C14-C15-F16 175°,0.00
2,C1-C2-N3-C4 -84°; C2-N3-C4-F5 -61°; C1-C2-C8-Cl9 -63°; C2-C8-C10-O11 -179°; S13-C14-C15-F16 57°,2.10
3,C1-C2-N3-C4 -105°; C2-N3-C4-F5 -65°; C1-C2-C8-Cl9 55°; C2-C8-C10-O11 -76°; S13-C14-C15-F16 -62°,7.90
4,C1-C2-N3-C4 -150°; C2-N3-C4-F5 62°; C1-C2-C8-Cl9 -66°; C2-C8-C10-O11 -85°; S13-C14-C15-F16 59°,9.04